Calculated reaction energies (gas phase, 298.15 K, ±0.02 eV)

| reaction | type | reaction enthalpy (eV) | Gibbs energy of reaction (eV) |
| --- | --- | --- | --- |
| N#CCC(=O)C=O + methylamine, CN → CN=CC(=O)CC#N + water, O | imine formation with methylamine | -0.467 | -0.404 |
| N#CCC(=O)C=O + methane, C → acetaldehyde, CC=O + N#CCC=O | exchange of groups with methane | 0.108 | 0.007 |